# Heats of reaction, computed (gas phase, 298.15 K, ±3 kJ/mol)

reaction	reaction enthalpy (kJ/mol)
COC(=O)c1nc(OC(C)=O)[nH]c1Cl + Cl (hydrogen chloride) -> COC(=O)c1c[nH]c(OC(C)=O)n1 + ClCl (chlorine)	100.8